Computed isomers of C4H8N2O3 (isolated molecules, 298.15 K, ±1.7 kJ/mol)

isomer: enthalpy above the lowest of these (kJ/mol)
O=[N+]([O-])[C@@H]1CCOCN1: 407
CC(=O)NN(C)C(=O)O: 90
NCN(C(=O)O)[C@@H]1CO1: 169
O/N=C(\O)[C@@H]1CNCO1: 301
NN[C@@H]1OC[C@H]1C(=O)O: 253
CC(=O)N(CN)C(=O)O: 0
O=[N+]([O-])[C@@H]1NCCCO1: 417
C[C@@H]1NC[C@H]([N+](=O)[O-])O1: 387
NC(=O)[C@@]1(NO)C[C@H]1O: 291